## Geometry, computed (gas phase, Å, at the energy minimum)

22
C6H11F2NO2
C -0.106 0.475 -0.140
C 0.311 2.587 -1.202
H 0.817 2.902 -2.107
C 0.783 -1.423 -1.150
H -1.669 1.784 0.473
C -0.857 1.212 0.929
N 0.035 -0.785 -0.086
F 1.562 -3.522 -1.832
H 0.256 -1.355 -2.103
H 0.794 3.043 -0.340
C 0.953 -2.877 -0.802
H 0.014 -3.382 -0.583
H 1.774 -0.983 -1.283
O 0.433 1.168 -1.172
H 0.006 -0.976 2.039
H -2.121 -0.421 1.514
F 1.759 -3.006 0.284
H -1.977 0.865 2.718
O -0.420 -0.409 2.694
C -1.426 0.277 1.987
H -0.732 2.895 -1.247
H -0.188 1.932 1.407
SMILES: CO/C(CCO)=N\CC(F)F

26
C7H15NO3
H 1.477 -3.000 -0.573
H 3.154 2.029 1.279
H 2.079 -0.697 -1.106
C -0.604 1.961 0.351
H -1.415 -1.075 -0.911
H -0.667 -3.181 -1.727
C 0.725 -2.228 -0.396
C -2.009 1.374 0.392
O -2.106 0.349 1.358
H -2.302 1.024 -0.598
C 2.076 2.111 1.186
C 0.416 0.957 -0.118
H -0.579 2.839 -0.300
H 0.786 -1.942 0.656
C -0.646 -2.820 -0.692
H -0.360 2.296 1.358
C 1.046 -1.007 -1.259
H 1.827 3.062 0.718
N 0.092 0.052 -0.943
H -0.839 -3.670 -0.041
H 1.625 2.057 2.176
H -1.961 -0.504 0.927
H -2.701 2.163 0.686
H 0.917 -1.265 -2.312
O 1.680 1.010 0.377
O -1.711 -1.898 -0.487
SMILES: CO/C(CCO)=N\CCCO

32
C12H17NO2
C -1.635 0.935 -0.813
C -0.561 -0.462 2.231
H -0.104 0.152 -2.891
H -0.959 -1.337 -3.298
H -1.654 -1.230 0.545
C 3.271 -0.998 0.335
C 2.553 -2.099 0.789
H 4.223 -1.135 -0.158
H 0.552 -0.902 -0.968
C -1.083 3.220 -0.678
C 2.756 0.281 0.521
H 1.128 1.450 1.299
H -0.575 0.438 2.847
H 3.310 1.143 0.175
N -1.514 0.898 0.447
H -1.849 3.432 0.064
C -1.670 -0.342 1.182
O 0.114 -1.471 -1.609
C -1.941 -0.154 -1.803
H -0.978 4.048 -1.371
H -0.143 3.030 -0.163
C 1.529 0.456 1.154
H 0.766 -2.782 1.758
H -2.631 -0.309 1.700
C -0.677 -0.682 -2.476
H -2.462 -0.980 -1.326
C 1.326 -1.919 1.418
O -1.451 2.101 -1.477
C 0.796 -0.643 1.609
H -0.783 -1.314 2.875
H -2.595 0.273 -2.564
H 2.942 -3.096 0.644
SMILES: CO/C(CCO)=N/CCc1ccccc1

32
C12H17NO2
C 0.377 1.660 0.636
O -3.037 0.961 -1.088
H 1.475 -0.380 -1.673
O 0.318 -1.639 -0.495
C 0.621 0.701 1.621
H -3.134 0.134 -2.925
H -3.479 -0.993 -1.608
H -1.857 -1.579 2.378
C -1.053 -1.188 1.757
H -0.175 -0.147 3.414
C -0.510 0.094 2.403
C 1.256 -1.440 -1.547
C 2.980 0.797 1.070
H 2.140 -0.465 2.587
C -0.899 -1.048 -0.582
H 1.211 2.930 -0.877
H 0.907 -1.867 -2.486
C 1.420 2.182 -0.124
H -0.262 -1.937 1.702
H 2.158 -1.954 -1.231
H -1.281 -1.455 -2.638
C -1.391 -0.623 -1.938
C -2.840 -0.161 -1.919
N -1.615 -0.872 0.453
C 2.725 1.752 0.090
H -1.326 0.813 2.488
H -0.636 1.998 0.460
H -0.756 0.189 -2.301
H -2.800 0.635 -0.208
C 1.935 0.278 1.826
H 3.536 2.163 -0.493
H 3.992 0.462 1.249
SMILES: CO/C(CCO)=N\CCc1ccccc1

21
C5H12N2O2
H 0.945 2.211 -1.597
H -1.778 -1.124 0.206
H 0.487 -2.009 -0.194
O 0.837 -2.256 0.682
H 0.444 0.598 2.395
H 1.611 -1.455 2.346
H -1.326 -2.416 -1.755
C 1.266 -1.110 1.373
H -0.362 3.127 -0.838
C -0.077 0.772 0.370
N -0.814 0.579 -0.646
H -0.544 -1.152 -2.433
C 0.644 2.741 -0.696
C -1.572 -0.644 -0.754
H -2.525 -0.395 -1.225
H 1.337 3.545 -0.472
O 0.694 1.876 0.435
H 2.112 -0.627 0.873
C 0.154 -0.076 1.590
N -0.780 -1.588 -1.549
H -0.753 -0.598 1.887
SMILES: CO/C(CCO)=N/CN

21
C5H12N2O2
N 0.959 -0.125 0.146
H -2.710 -0.245 2.343
H 1.368 1.060 -1.492
H 1.213 -1.416 1.778
C -2.409 -0.105 1.310
O -0.990 -0.207 1.310
H -0.780 0.591 -3.202
H -2.862 -0.882 0.696
H -2.739 0.874 0.969
H 3.267 -1.298 0.561
H 3.455 0.260 0.965
H -1.524 1.320 -0.967
C -0.305 -0.017 0.151
H 0.254 -0.644 -2.473
H -1.876 -0.379 -1.245
C -0.175 0.352 -2.330
C 1.621 -0.477 1.402
N 3.051 -0.614 1.274
C -1.065 0.337 -1.095
O 0.837 1.329 -2.253
H 1.411 0.287 2.152
SMILES: CO/C(CCO)=N\CN